Tautomers, calculated (isolated molecules, 298.15 K, from a machine-learned potential, ±0.3 kcal/mol)

tautomer A: tautomer B, ΔH (A to B) (kcal/mol), ΔG (A to B) (kcal/mol), B at equilibrium (%)
CC(=O)C(N)CS: CC(O)C(N)C=S, 15.0, 15.0, <1
CC(=O)C(N)CS: CC(O)C(N)=CS, 6.8, 6.3, <1
CC(=O)C(N)CS: CC(O)=C(N)CS, 6.2, 5.8, <1
CC(=O)C(N)CS: CC(O)C(=N)CS, 5.9, 5.7, <1
CC(=O)CC(C)N: C=C(O)CC(C)N, 9.8, 11.3, <1
CC(=O)CC(C)N: CC(O)=CC(C)N, 7.5, 8.6, <1
CC(=O)CC(N)CCO: CC(O)=CC(N)CCO, 8.3, 9.5, <1
CC(=O)CC(N)CCO: C=C(O)CC(N)CCO, 10.0, 11.1, <1
CC(=O)CC(N)CO: CC(O)=CC(N)CO, 7.7, 8.6, <1
CC(=O)CC(N)CO: C=C(O)CC(N)CO, 11.4, 12.3, <1
CC(=O)CC(N)CS: CC(O)=CC(N)CS, 6.3, 7.5, <1
CC(=O)CC(N)CS: C=C(O)CC(N)CS, 11.1, 11.6, <1
CC(=O)NC(C)N: CC(O)=NC(C)N, 9.9, 11.5, <1
CC(=O)NC(C)N: C=C(O)NC(C)N, 23.0, 24.9, <1